Computed geometry (gas phase, Å, at the energy minimum)

**COc1ccc([C@@H]2CC[C@H](CN)C2)cc1, C13H19NO**

34
COc1ccc([C@@H]2CC[C@H](CN)C2)cc1 C13H19NO
C -1.95 -4.98 2.42
O -2.22 -3.59 2.52
C -1.44 -2.76 1.77
C -0.43 -3.18 0.91
C 0.30 -2.24 0.20
C 0.05 -0.87 0.31
C 0.85 0.13 -0.47
C 1.55 1.21 0.36
C 2.03 2.20 -0.71
C 0.90 2.21 -1.77
C 0.07 3.48 -1.72
N 0.87 4.64 -2.11
C 0.04 0.97 -1.47
C -0.98 -0.47 1.18
C -1.71 -1.40 1.90
H -2.11 -5.34 1.40
H -2.64 -5.47 3.10
H -0.93 -5.20 2.73
H -0.20 -4.23 0.80
H 1.09 -2.57 -0.46
H 1.63 -0.42 -1.02
H 2.36 0.82 0.98
H 0.83 1.69 1.02
H 2.96 1.84 -1.15
H 2.22 3.20 -0.33
H 1.34 2.13 -2.77
H -0.83 3.34 -2.34
H -0.27 3.64 -0.69
H 0.33 5.49 -2.02
H 1.14 4.57 -3.08
H -0.23 0.40 -2.36
H -0.89 1.27 -0.99
H -1.20 0.58 1.29
H -2.50 -1.09 2.57

Rotational constants (GHz): 2.135, 0.219, 0.212

**CO[C@@H]1C[C@@H]2NCCC[C@H]2[C@H]1CO, C10H19NO2**

32
CO[C@@H]1C[C@@H]2NCCC[C@H]2[C@H]1CO C10H19NO2
C -0.67 3.86 0.67
O 0.17 2.77 0.97
C 0.04 1.72 0.02
C -1.32 1.00 0.06
C -0.94 -0.44 -0.28
N -1.96 -1.44 -0.04
C -1.41 -2.77 -0.29
C -0.11 -3.07 0.47
C 0.95 -2.00 0.22
C 0.33 -0.65 0.54
C 1.12 0.66 0.33
C 2.19 0.60 -0.74
O 1.59 0.28 -2.00
H -0.47 4.25 -0.33
H -1.73 3.58 0.73
H -0.47 4.63 1.41
H 0.20 2.13 -0.98
H -1.70 1.04 1.08
H -2.06 1.42 -0.61
H -0.67 -0.49 -1.34
H -2.26 -1.38 0.92
H -1.22 -2.85 -1.37
H -2.17 -3.52 -0.05
H -0.33 -3.12 1.54
H 0.26 -4.05 0.17
H 1.84 -2.19 0.83
H 1.26 -2.01 -0.82
H 0.02 -0.66 1.59
H 1.62 0.95 1.25
H 2.68 1.58 -0.80
H 2.94 -0.15 -0.48
H 2.26 0.33 -2.68

Rotational constants (GHz): 1.239, 0.576, 0.463